A distorted molecule: calculated positions (bohr), relaxed positions (bohr), forces (hartree/bohr, ±0.00018) and work on the way back, half of force times distance (hartree); atoms in the order of the SMILES, hydrogens last

CN(C)COCOCc1ccncc1:

30
positions, relaxed positions, forces, work
C 2.011 4.888 -1.192 2.028 4.960 -1.217 -0.0209 0.0350 -0.0210 0.0013
N 3.319 3.691 -3.267 3.353 3.644 -3.229 0.0040 -0.0227 -0.0005 0.0006
C 6.133 4.152 -3.189 6.048 4.171 -3.182 -0.0642 0.0544 -0.0229 0.0032
C 2.630 1.015 -3.249 2.790 1.028 -3.308 0.0819 0.0292 -0.0512 0.0083
O 3.589 -0.066 -1.069 3.701 -0.242 -1.075 0.0030 -0.0315 0.0167 0.0029
C 2.944 -2.619 -0.985 2.879 -2.735 -0.926 0.0078 -0.0213 0.0627 0.0028
O 0.376 -3.028 -0.591 0.277 -2.947 -0.461 -0.0304 0.0189 0.0571 0.0060
C -0.428 -1.935 1.978 -0.405 -1.955 1.921 0.0264 -0.0621 -0.0241 0.0016
C -3.151 -2.238 2.348 -3.189 -2.280 2.346 -0.0433 -0.0218 -0.0035 0.0013
C -4.672 -3.592 0.661 -4.737 -3.558 0.659 -0.0626 0.0194 0.0493 0.0023
C -7.365 -3.848 1.197 -7.299 -3.775 1.210 0.0752 0.0411 0.0341 0.0042
N -8.345 -2.809 3.277 -8.388 -2.830 3.276 -0.0634 -0.0443 -0.0577 0.0019
C -6.944 -1.570 4.768 -6.877 -1.605 4.888 -0.0092 0.0256 0.0851 0.0043
C -4.457 -1.326 4.495 -4.304 -1.282 4.511 0.0994 0.0349 0.0041 0.0084
H 2.671 4.416 0.646 2.711 4.436 0.667 0.0083 -0.0083 0.0187 0.0003
H 2.208 6.972 -1.429 2.278 6.989 -1.458 -0.0023 -0.0126 0.0041 -0.0002
H -0.057 4.465 -1.316 0.016 4.541 -1.330 0.0168 0.0020 0.0008 0.0007
H 6.997 3.284 -4.749 6.963 3.191 -4.742 0.0109 -0.0141 -0.0200 0.0004
H 6.254 6.281 -3.452 6.340 6.193 -3.428 0.0057 -0.0264 0.0049 0.0015
H 6.934 3.630 -1.496 6.947 3.583 -1.413 0.0203 -0.0136 0.0398 0.0021
H 0.685 0.803 -3.434 0.750 0.767 -3.431 -0.0348 -0.0045 -0.0036 -0.0011
H 3.765 0.163 -4.938 3.706 0.171 -4.949 -0.0271 0.0081 0.0227 0.0007
H 4.100 -3.594 0.680 3.959 -3.603 0.604 -0.0183 0.0242 -0.0354 0.0025
H 3.069 -3.684 -2.664 3.193 -3.744 -2.700 0.0246 -0.0039 -0.0290 0.0022
H 0.067 -0.063 1.868 0.088 0.048 2.036 0.0142 0.0466 0.0043 0.0031
H 0.675 -2.930 3.533 0.644 -2.938 3.415 -0.0104 0.0114 -0.0204 0.0013
H -4.172 -4.333 -1.028 -3.966 -4.363 -1.050 0.0295 -0.0210 -0.0468 0.0039
H -8.539 -4.699 -0.101 -8.540 -4.760 -0.084 -0.0254 -0.0205 -0.0226 0.0004
H -7.787 -0.891 6.622 -7.776 -0.845 6.559 0.0063 -0.0043 -0.0279 0.0008
H -3.270 -0.202 5.909 -3.191 -0.258 5.889 -0.0219 -0.0179 -0.0180 -0.0002

Sum of the work: 0.0675 hartree. Energy above the relaxed shape: 0.0686 hartree